Enthalpies of homolysis (computed, gas phase, 298.15 K, some bonds left out, machine-learned potential, ±0.5 kcal/mol):

O=CN1CCN(Br)CC1

bond: radicals formed; enthalpy of homolysis (kcal/mol)
Br-N: O=CN1CC[N]CC1 + [Br]; 47.3
C-N: [CH]=O + BrN1CC[N]CC1; 93.2
C-H: O=[C]N1CCN(Br)CC1 + [H]; 93.3
C-H: O=CN1[CH]CN(Br)CC1 + [H]; 94.1

O=CN1CCN(C(=O)O)CC1

C-N: [CH]=O + O=C(O)N1CC[N]CC1; 94.1
C-H: O=[C]N1CCN(C(=O)O)CC1 + [H]; 94.5
C-H: O=CN1[CH]CN(C(=O)O)CC1 + [H]; 94.7
C-H: O=CN1C[CH]N(C(=O)O)CC1 + [H]; 94.9
C-N: O=CN1CC[N]CC1 + O=[C]O; 97.1
C-O: O=[C]N1CCN(C=O)CC1 + [OH]; 108.2
O-H: [O]C(=O)N1CCN(C=O)CC1 + [H]; 108.7

O=CN1CCN(C(F)(F)F)CC1

C-H: O=[C]N1CCN(C(F)(F)F)CC1 + [H]; 94.5
C-N: [CH]=O + FC(F)(F)N1CC[N]CC1; 94.6
C-H: O=CN1[CH]CN(C(F)(F)F)CC1 + [H]; 95.0
C-H: O=CN1C[CH]N(C(F)(F)F)CC1 + [H]; 96.4
C-N: O=CN1CC[N]CC1 + F[C](F)F; 96.8
C-F: O=CN1CCN([C](F)F)CC1 + [F]; 125.2

O=CN1CCN(C2CC2)CC1

C-N: O=CN1CC[N]CC1 + [CH]1CC1; 92.6
C-H: O=CN1C[CH]N(C2CC2)CC1 + [H]; 94.1
C-H: O=[C]N1CCN(C2CC2)CC1 + [H]; 94.2
C-H: O=CN1[CH]CN(C2CC2)CC1 + [H]; 94.4
C-N: [CH]=O + C1CN(C2CC2)CC[N]1; 95.0
C-H: O=CN1CCN([C]2CC2)CC1 + [H]; 100.2
C-H: O=CN1CCN(C2[CH]C2)CC1 + [H]; 110.1

O=CN1CCN(C=O)CC1

C-N: [CH]=O + O=CN1CC[N]CC1; 94.3
C-H: O=[C]N1CCN(C=O)CC1 + [H]; 94.6
C-H: O=CN1[CH]CN(C=O)CC1 + [H]; 94.9

O=CN1CCN(CO)CC1

C-N: O=CN1CC[N]CC1 + [CH2]O; 82.9
C-O: [CH2]N1CCN(C=O)CC1 + [OH]; 90.9
C-H: O=CN1C[CH]N(CO)CC1 + [H]; 93.1
C-H: O=CN1CCN([CH]O)CC1 + [H]; 94.1
C-H: O=[C]N1CCN(CO)CC1 + [H]; 94.4
C-H: O=CN1[CH]CN(CO)CC1 + [H]; 94.4
C-N: [CH]=O + OCN1CC[N]CC1; 95.0
O-H: [O]CN1CCN(C=O)CC1 + [H]; 105.2

O=CN1CCN(Cl)CC1

Cl-N: O=CN1CC[N]CC1 + [Cl]; 58.8
C-N: [CH]=O + ClN1CC[N]CC1; 94.4
C-H: O=CN1[CH]CN(Cl)CC1 + [H]; 94.5
C-H: O=[C]N1CCN(Cl)CC1 + [H]; 94.5

O=CN1CCN(F)CC1

F-N: O=CN1CC[N]CC1 + [F]; 71.5
C-N: [CH]=O + FN1CC[N]CC1; 93.7
C-H: O=[C]N1CCN(F)CC1 + [H]; 94.5
C-H: O=CN1[CH]CN(F)CC1 + [H]; 95.1
C-H: O=CN1C[CH]N(F)CC1 + [H]; 97.4